Geometry, calculated (isolated molecules, Å, at the energy minimum)

OB(O/C=N/[C@H]1CC[C@@H]2NCCC[C@H]12)c1ccccn1, C14H20BN3O2

Rotational constants (GHz): 1.075, 0.120, 0.114

40
OB(O/C=N/[C@H]1CC[C@@H]2NCCC[C@H]12)c1ccccn1
O -0.8673 1.0489 2.4427
B -1.1039 -0.2544 2.6185
O -1.0091 -1.1934 1.5751
C -0.7041 -0.8765 0.3060
N -0.4472 0.2968 -0.0935
C -0.1309 0.4684 -1.5014
C -1.0213 1.5479 -2.1596
C -0.0575 2.5946 -2.7475
C 1.2592 1.8500 -2.9254
N 1.2577 1.0957 -4.1776
C 2.3402 0.1182 -4.2343
C 2.3224 -0.8746 -3.0766
C 2.3645 -0.1358 -1.7418
C 1.3148 0.9675 -1.6699
C -1.5204 -0.8542 4.0080
C -1.7530 -2.2223 4.1682
C -2.1361 -2.7140 5.4098
C -2.2759 -1.8179 6.4577
C -2.0215 -0.4700 6.2153
N -1.6533 0.0150 5.0323
H -0.6371 1.2099 1.5084
H -0.7085 -1.7523 -0.3425
H -0.2558 -0.4872 -2.0242
H -1.6947 1.9794 -1.4218
H -1.6427 1.1000 -2.9353
H -0.4099 3.0246 -3.6835
H 0.0880 3.4080 -2.0368
H 2.1157 2.5276 -2.9604
H 0.3701 0.6176 -4.2876
H 2.2855 -0.4007 -5.1911
H 3.2827 0.6734 -4.2232
H 3.1680 -1.5605 -3.1532
H 1.4165 -1.4833 -3.1493
H 2.2359 -0.8296 -0.9070
H 3.3537 0.3137 -1.6213
H 1.5238 1.6131 -0.8119
H -1.6331 -2.8837 3.3224
H -2.3213 -3.7692 5.5545
H -2.5743 -2.1450 7.4431
H -2.1199 0.2542 7.0144

C[C@H]([C@H]1CCSC1)[C@]12CCC[C@H]1C[C@@H](C(F)F)S2, C14H22F2S2

Rotational constants (GHz): 0.399, 0.281, 0.213

40
C[C@H]([C@H]1CCSC1)[C@]12CCC[C@H]1C[C@@H](C(F)F)S2
C -1.7847 -2.0198 -0.0755
C -0.6595 -1.0997 -0.5558
C 0.7031 -1.6399 -0.0756
C 0.8633 -3.1512 -0.2763
C 2.2837 -3.5097 0.1290
S 3.3343 -2.1504 -0.4704
C 1.9263 -1.0378 -0.7778
C -0.9711 0.3673 -0.1585
C -2.3893 0.7884 -0.6094
C -2.2780 2.2742 -0.9188
C -0.9396 2.3413 -1.6435
C -0.0241 1.4370 -0.8039
C 0.7052 2.2286 0.2897
C 0.7542 1.4106 1.5741
C 0.9470 2.2864 2.7839
F 2.1453 2.9259 2.6920
F 0.9847 1.5394 3.9159
S -0.8610 0.5986 1.6597
H -1.7568 -2.1166 1.0111
H -1.6935 -3.0131 -0.5077
H -2.7626 -1.6359 -0.3542
H -0.6548 -1.1104 -1.6549
H 0.7835 -1.4448 0.9990
H 0.7029 -3.3963 -1.3301
H 0.1517 -3.7217 0.3171
H 2.3731 -3.5830 1.2116
H 2.6195 -4.4433 -0.3153
H 2.1989 -0.0545 -0.4058
H 1.7521 -0.9674 -1.8528
H -2.6375 0.2501 -1.5294
H -3.1513 0.5523 0.1310
H -2.2396 2.8456 0.0105
H -3.1108 2.6486 -1.5115
H -1.0531 1.9308 -2.6489
H -0.5367 3.3493 -1.7419
H 0.6994 0.9415 -1.4442
H 1.7068 2.5236 -0.0249
H 0.1457 3.1452 0.4976
H 1.5583 0.6728 1.5699
H 0.1649 3.0377 2.8950

C[C@H]([C@H]1CCSC1)[C@@]12CCC[C@@H]1C[C@H](C(F)F)S2, C14H22F2S2

Rotational constants (GHz): 0.637, 0.179, 0.171

40
C[C@H]([C@H]1CCSC1)[C@@]12CCC[C@@H]1C[C@H](C(F)F)S2
C -0.1642 0.9404 2.3721
C 0.1296 0.8216 0.8802
C -0.8060 1.7211 0.0332
C -2.1990 2.0392 0.5828
C -2.8119 3.0353 -0.3910
S -1.4675 4.1862 -0.8364
C -0.1644 3.0902 -0.1928
C 0.1607 -0.6495 0.4067
C -1.1709 -1.4029 0.5998
C -1.2719 -2.3294 -0.6082
C -0.7345 -1.4533 -1.7383
C 0.5010 -0.7898 -1.1166
C 1.7597 -1.6396 -1.3026
C 2.6446 -1.4379 -0.0849
C 3.7014 -2.5024 0.0349
F 4.4693 -2.2971 1.1342
F 4.5305 -2.4375 -1.0436
S 1.4943 -1.5438 1.3074
H -1.1471 0.5362 2.6161
H -0.1448 1.9831 2.6897
H 0.5821 0.4014 2.9518
H 1.1473 1.1947 0.7174
H -0.9532 1.2711 -0.9523
H -2.8334 1.1585 0.6786
H -2.1147 2.5013 1.5671
H -3.1715 2.5362 -1.2899
H -3.6304 3.6000 0.0481
H 0.6525 3.0393 -0.9105
H 0.2212 3.4898 0.7460
H -1.9949 -0.6885 0.5706
H -1.2196 -1.9233 1.5548
H -2.2839 -2.6889 -0.7852
H -0.6273 -3.1985 -0.4636
H -1.4820 -0.7004 -1.9985
H -0.4914 -2.0061 -2.6459
H 0.6890 0.1983 -1.5390
H 1.4870 -2.6971 -1.3565
H 2.2814 -1.3808 -2.2243
H 3.1449 -0.4675 -0.0998
H 3.2881 -3.5097 0.0886

C[C@H]([C@H]1CCSC1)[C@@]12CCC[C@@H]1C[C@@H](C(F)F)S2, C14H22F2S2

Rotational constants (GHz): 0.582, 0.198, 0.181

40
C[C@H]([C@H]1CCSC1)[C@@]12CCC[C@@H]1C[C@@H](C(F)F)S2
C -1.7800 -0.0102 -1.1394
C -0.8055 -0.8040 -0.2672
C -1.4609 -1.0527 1.1068
C -2.8092 -1.7735 1.0011
C -3.2689 -2.0742 2.4177
S -1.7780 -2.5803 3.3262
C -0.6359 -1.9022 2.0790
C 0.5987 -0.1474 -0.2088
C 1.7145 -1.0851 0.2935
C 3.0012 -0.4626 -0.2252
C 2.6292 -0.0500 -1.6468
C 1.1317 0.3313 -1.6005
C 0.8964 1.8302 -1.7413
C 1.2600 2.4682 -0.4079
C 0.6686 3.8450 -0.2645
F 1.1968 4.6648 -1.2155
F 0.9888 4.3830 0.9391
S 0.5554 1.3651 0.8489
H -1.3738 0.1977 -2.1261
H -2.0296 0.9391 -0.6629
H -2.7016 -0.5664 -1.2893
H -0.6475 -1.7838 -0.7371
H -1.6405 -0.0791 1.5755
H -2.6736 -2.7076 0.4482
H -3.5600 -1.1785 0.4848
H -3.9987 -2.8791 2.4560
H -3.6977 -1.1887 2.8844
H -0.1487 -2.7266 1.5589
H 0.1180 -1.3169 2.5980
H 1.5698 -2.0693 -0.1650
H 1.7182 -1.2117 1.3705
H 3.2538 0.4095 0.3803
H 3.8457 -1.1485 -0.1886
H 3.2423 0.7664 -2.0288
H 2.7667 -0.8975 -2.3193
H 0.5991 -0.2009 -2.3887
H 1.4870 2.2556 -2.5528
H -0.1558 2.0335 -1.9470
H 2.3405 2.5530 -0.2790
H -0.4165 3.8542 -0.3669